Tautomeric equilibria, calculated (gas phase, 298.15 K, ±0.6 kcal/mol)

| tautomer A | tautomer B | ΔH (A to B) (kcal/mol) | ΔG (A to B) (kcal/mol) | B at equilibrium (%) |
| --- | --- | --- | --- | --- |
| CC(=O)NC=NC(=O)CNC(C)=O | CC(=O)N=CNC(O)=CN=C(C)O | 23.5 | 24.6 | <1 |
| CC(=O)NC=NC(=O)CNC(C)=O | C=C(O)N=CNC(=O)CNC(=C)O | 41.6 | 43.2 | <1 |
| CC(=O)NC=NC(=O)CNC(C)=O | C=C(O)NC=NC(O)=CNC(C)=O | 29.2 | 31.2 | <1 |
| CC(=O)NC=NC(=O)CNC(C)=O | CC(=O)N=CNC(=O)CN=C(C)O | 12.9 | 12.9 | <1 |
| CCc1cc(Cl)c(O)c(C(=O)NC2CCCS2)c1 | CCC1=CC(C(=O)NC2CCCS2)C(=O)C(Cl)=C1 | 24.6 | 24.1 | <1 |
| CCc1cc(Cl)c(O)c(C(=O)NC2CCCS2)c1 | CCC1=CC(Cl)C(=O)C(C(O)=NC2CCCS2)=C1 | 36.0 | 35.7 | <1 |
| CCc1cc(Cl)c(O)c(C(=O)NC2CCCS2)c1 | CCc1cc(Cl)c(O)c(C(O)=NC2CCCS2)c1 | 11.8 | 12.4 | <1 |
| CCc1cc(Cl)c(O)c(C(=O)NC2CCCS2)c1 | CCC1=CC(Cl)C(=O)C(C(=O)NC2CCCS2)=C1 | 24.5 | 23.6 | <1 |
| CC(=O)C1C=CCCC1C1CCC1 | C=C(O)C1=CCCCC1C1CCC1 | 10.3 | 10.8 | <1 |
| CC(=O)C1C=CCCC1C1CCC1 | C=C(O)C1C=CCCC1C1CCC1 | 11.3 | 11.8 | <1 |
| CC(=O)C1C=CCCC1C1CCC1 | CC(=O)C1=CCCCC1C1CCC1 | -3.0 | -2.7 | 99 |
| CC(=O)C1C=CCCC1C1CCC1 | CC(O)=C1C=CCCC1C1CCC1 | 5.7 | 5.8 | <1 |
| CC(=O)c1cccc(NCBr)c1 | C=C(O)c1cccc(NCBr)c1 | 12.4 | 12.7 | <1 |
| N#Cn1nccc1NN | N#CN1N=CCC1=NN | 8.0 | 7.9 | <1 |
| N#Cn1nccc1NN | N#Cn1[nH]ccc1=NN | 15.0 | 15.3 | <1 |
| COCC=CNC(C)=O | COCCC=NC(C)=O | 7.7 | 7.1 | <1 |
| COCC=CNC(C)=O | C=C(O)N=CCCOC | 22.8 | 23.1 | <1 |
| COCC=CNC(C)=O | C=C(O)NC=CCOC | 26.1 | 26.0 | <1 |
| COCC=CNC(C)=O | COCC=CN=C(C)O | 12.7 | 13.6 | <1 |